Computed geometry and vibrations (isolated molecules, Å, at the energy minimum)

CCOc1cccc2c1C[C@H](N(C)C)[C@@H](NO)C2, C14H22N2O2

40
CCOc1cccc2c1C[C@H](N(C)C)[C@@H](NO)C2
H -0.1963 -2.2106 -1.7108
H 1.1633 0.7898 0.0774
H 3.5980 -1.7474 -2.1174
H 0.4779 -3.9096 0.5412
H 0.6080 0.2420 -1.4821
H -1.3529 -2.5560 1.0683
C -0.6862 3.9817 0.1370
H 1.8859 -1.6985 -2.5278
H -2.9913 2.9933 0.5844
C 0.5056 0.0686 -0.4075
C -0.9190 0.3457 -0.0122
H -4.5859 1.1586 0.9244
C -0.0842 -2.3565 -0.6335
H -0.8458 5.3662 1.7687
C 3.2957 -1.1045 0.4379
C 0.9360 -1.3595 -0.0745
H 0.3090 4.0553 2.0368
H 3.3019 -0.0071 0.4179
H -2.1934 -2.6954 -0.4564
H 2.7144 -0.2207 -1.9876
N 2.3193 -1.6804 -0.4748
H 0.0959 4.5315 -0.3817
O -0.3853 2.6151 -0.1212
C -0.6641 4.3026 1.6170
C -1.8345 -0.6833 0.1831
C 2.6392 -1.3053 -1.8489
H 4.2904 -1.4504 0.1608
N 0.2307 -3.7683 -0.4369
C -1.4215 -2.1278 0.0616
H 0.9138 -1.4779 1.0154
C -1.3452 1.6786 0.1273
H -1.6392 4.2505 -0.3224
C -3.1585 -0.3841 0.5213
O 1.3811 -4.1529 -1.1880
H 3.0880 -1.4335 1.4544
C -2.6583 1.9739 0.4703
H 2.0567 -3.5056 -0.9127
H -3.8632 -1.1914 0.6700
C -3.5624 0.9299 0.6627
H -1.4237 3.7434 2.1587

Harmonic vibrations (cm^-1): 34, 47, 63, 101, 107, 137, 150, 189, 192, 206, 233, 236, 258, 260, 271, 288, 305, 317, 349, 423, 433, 452, 469, 488, 507, 549, 572, 579, 585, 648, 721, 728, 772, 786, 819, 824, 838, 872, 879, 895, 911, 934, 979, 998, 1028, 1059, 1070, 1078, 1094, 1098, 1109, 1121, 1133, 1153, 1160, 1186, 1191, 1193, 1201, 1213, 1214, 1240, 1272, 1280, 1301, 1311, 1320, 1332, 1343, 1363, 1372, 1388, 1405, 1418, 1424, 1446, 1456, 1472, 1482, 1486, 1493, 1494, 1504, 1506, 1512, 1513, 1516, 1523, 1531, 1531, 1637, 1650, 2976, 2991, 3002, 3005, 3036, 3047, 3049, 3051, 3079, 3084, 3091, 3094, 3108, 3125, 3127, 3134, 3141, 3176, 3195, 3221, 3422, 3525
Zero-point energy: 9.541 eV
Entropy at 298.15 K (vibrations below 60 cm^-1 counted as 60): 555.9 J/(mol K)
Rotational constants (GHz): 0.678, 0.267, 0.205

C=C/C=C(\CC)C(=O)c1ccc(Cl)cc1, C13H13ClO

28
C=C/C=C(\CC)C(=O)c1ccc(Cl)cc1
C 1.9706 -3.1862 -1.1972
H 1.3216 2.6796 0.9198
C 0.0220 1.1502 0.2399
H -4.5444 1.2139 0.7709
H 0.2930 4.5475 -0.3528
H 0.1071 -1.3222 1.6318
C -3.6383 0.6905 0.5048
C 0.0748 3.5136 -0.6168
H -0.3512 2.8949 1.4098
H -2.3778 2.3194 0.8914
C 1.1896 0.3760 -0.2575
C 0.7166 -3.2272 0.8742
Cl 1.4978 -5.6115 -0.1133
C -1.2116 0.6011 0.2205
C 1.3847 -3.8862 -0.1483
C 1.8832 -1.8027 -1.2148
H -3.7312 -0.3374 0.1792
H -1.3235 -0.4271 -0.1034
H 2.3511 -1.2337 -2.0052
C 0.6174 -1.8414 0.8334
O 2.1570 0.9636 -0.7144
C -2.4403 1.2880 0.5697
H -0.9558 3.4589 -0.9670
C 0.2901 2.5903 0.5824
H 0.7300 3.2219 -1.4350
C 1.1943 -1.1193 -0.2113
H 0.2846 -3.7918 1.6869
H 2.4888 -3.7227 -1.9778

Harmonic vibrations (cm^-1): 35, 52, 63, 77, 102, 132, 160, 190, 218, 227, 258, 283, 316, 328, 380, 408, 420, 451, 480, 543, 600, 637, 684, 695, 716, 759, 775, 817, 849, 859, 880, 934, 949, 972, 979, 993, 1016, 1024, 1036, 1085, 1102, 1119, 1122, 1159, 1194, 1220, 1286, 1306, 1314, 1324, 1328, 1346, 1397, 1411, 1427, 1460, 1495, 1505, 1516, 1526, 1612, 1631, 1639, 1680, 1695, 3040, 3058, 3102, 3118, 3133, 3147, 3162, 3183, 3198, 3202, 3215, 3217, 3245
Zero-point energy: 6.088 eV
Entropy at 298.15 K (vibrations below 60 cm^-1 counted as 60): 512.5 J/(mol K)
Rotational constants (GHz): 1.006, 0.253, 0.212

C#CCC(=N)OCSC, C6H9NOS

18
C#CCC(=N)OCSC
S -1.7811 -2.6206 0.3587
H -1.9756 -0.2487 0.6626
H -0.0739 -2.2583 2.0164
H 2.0650 0.5277 0.2430
C 0.1248 0.6292 -0.6114
C 1.6261 0.7799 -0.7230
H -2.0782 -0.7432 -1.0338
C 2.0337 2.1169 -1.1324
O -0.1626 -0.6360 -0.2460
C -1.5602 -0.9143 -0.0922
C -1.1187 -2.5555 2.0323
H 2.6092 4.2135 -1.7705
H 1.9886 0.0350 -1.4321
N -0.7776 1.4917 -0.8120
C 2.3297 3.2340 -1.4712
H -0.3531 2.3747 -1.0804
H -1.1991 -3.5573 2.4457
H -1.6971 -1.8685 2.6463

Harmonic vibrations (cm^-1): 35, 59, 77, 107, 149, 158, 204, 266, 317, 331, 398, 464, 549, 651, 670, 678, 734, 818, 878, 905, 938, 959, 968, 980, 1023, 1033, 1120, 1232, 1258, 1293, 1332, 1360, 1426, 1464, 1475, 1485, 1494, 1718, 2186, 3050, 3060, 3068, 3100, 3131, 3142, 3155, 3463, 3507
Zero-point energy: 3.835 eV
Entropy at 298.15 K (vibrations below 60 cm^-1 counted as 60): 433.0 J/(mol K)
Rotational constants (GHz): 4.570, 0.531, 0.503

C[C@H](c1ccccc1)[C@]1([C@H](C)c2cccc(NO)c2)CCCO1, C20H25NO2

48
C[C@H](c1ccccc1)[C@]1([C@H](C)c2cccc(NO)c2)CCCO1
C -1.1145 2.8202 0.7397
C -1.1515 -0.8857 -1.4056
C 1.2807 3.2177 -3.4181
C 0.0206 2.4945 -1.4725
O -1.3590 0.1394 -0.4370
C 0.1247 3.2021 -4.1887
H -0.9717 0.6452 2.0782
C 0.3739 -3.6246 2.1083
H 1.1384 -5.3338 2.8119
H 0.1633 3.4712 -5.2348
H 3.2472 -4.2290 2.0196
H 1.8180 0.4754 -0.9069
C -0.1083 0.5435 0.1369
H 0.6921 -1.5839 -2.3338
C 0.2582 -0.6713 -1.9287
H 1.1808 1.6831 2.4348
H -1.1080 3.8768 0.4756
C 0.9823 -0.1819 -0.6751
H -1.1587 -5.1289 2.2212
C -1.1378 2.4993 -2.2549
H 1.6799 -1.9468 2.0061
C 1.2226 2.8704 -2.0715
H 0.2639 0.0952 -2.7019
H 1.3645 -1.0332 -0.1141
O 2.6072 -4.0534 2.7129
H -1.2512 -1.8666 -0.9307
H 0.9559 2.3797 0.4054
N 1.4049 -4.5942 2.1745
C -1.9764 -3.1561 1.9667
H -2.0799 2.2117 -1.8114
H 2.0520 0.2736 1.8440
H -1.9915 2.8418 -4.1895
H -0.9813 2.7446 1.8179
C -1.7025 -1.8013 1.8195
H -1.9226 -0.7777 -2.1670
H 2.1268 2.8917 -1.4752
H -2.5093 -1.0924 1.7004
H 2.2250 3.5034 -3.8602
C -1.0854 2.8479 -3.5994
C 1.1469 0.5977 2.3595
H -2.0920 2.4104 0.4891
C -0.1153 0.1353 1.6347
C -0.3846 -1.3443 1.8121
H -3.0010 -3.5008 1.9788
C 0.6507 -2.2685 1.9685
C -0.9451 -4.0736 2.1088
C -0.0075 2.0854 -0.0174
H 1.1748 0.1903 3.3691

Harmonic vibrations (cm^-1): 29, 37, 44, 65, 76, 84, 97, 135, 146, 181, 193, 198, 217, 230, 238, 257, 266, 288, 300, 311, 338, 353, 361, 415, 427, 438, 451, 487, 519, 546, 568, 600, 609, 621, 625, 652, 670, 714, 717, 729, 748, 785, 792, 801, 840, 861, 864, 891, 900, 907, 929, 944, 951, 957, 974, 982, 986, 988, 1004, 1014, 1016, 1024, 1041, 1043, 1055, 1073, 1080, 1087, 1102, 1117, 1124, 1137, 1163, 1172, 1183, 1189, 1202, 1213, 1220, 1239, 1241, 1282, 1284, 1296, 1302, 1319, 1334, 1344, 1347, 1349, 1358, 1380, 1384, 1390, 1395, 1408, 1415, 1460, 1486, 1490, 1503, 1505, 1507, 1510, 1514, 1516, 1528, 1530, 1532, 1629, 1639, 1651, 1658, 3015, 3038, 3043, 3047, 3064, 3068, 3075, 3095, 3111, 3116, 3118, 3123, 3126, 3129, 3162, 3171, 3179, 3188, 3189, 3202, 3204, 3209, 3219, 3520, 3828
Zero-point energy: 11.255 eV
Entropy at 298.15 K (vibrations below 60 cm^-1 counted as 60): 624.7 J/(mol K)
Rotational constants (GHz): 0.578, 0.143, 0.141

CCC[C@H](CC#N)OC(C)=O, C8H13NO2

24
CCC[C@H](CC#N)OC(C)=O
H 2.4349 -0.5501 0.1184
H 1.9137 0.8547 1.0364
H -1.9311 3.3207 2.1694
O 0.0683 -1.2538 -0.8176
H 0.1409 2.2979 1.2596
C 0.3358 -3.3018 -1.9270
H 0.2703 -0.9221 1.2054
C 1.8350 1.0927 -1.0322
H -0.7975 1.1726 -0.7375
H -2.0624 3.1349 0.4222
C 1.6994 0.2507 0.1555
C 0.2998 -0.3517 0.2772
C -0.7577 1.6858 1.3585
H -2.8927 2.0083 1.4917
H -0.6811 1.1653 2.3167
O 1.3525 -2.7965 0.1977
C 0.6591 -2.4633 -0.7293
H 0.7026 -2.8058 -2.8234
H 0.7985 -4.2761 -1.8214
H -0.7427 -3.4026 -2.0244
C -1.9808 2.5912 1.3630
N 1.9198 1.7638 -1.9696
H -1.7641 0.1196 0.2814
C -0.8205 0.6655 0.2294

Harmonic vibrations (cm^-1): 40, 52, 60, 79, 88, 111, 159, 174, 234, 257, 306, 316, 368, 388, 450, 499, 606, 653, 669, 761, 832, 874, 897, 929, 958, 977, 1014, 1062, 1075, 1081, 1104, 1137, 1186, 1243, 1272, 1283, 1303, 1332, 1350, 1377, 1400, 1411, 1421, 1425, 1479, 1481, 1487, 1497, 1504, 1509, 1518, 1797, 2299, 3026, 3039, 3045, 3064, 3067, 3076, 3085, 3099, 3115, 3122, 3131, 3142, 3184
Zero-point energy: 5.516 eV
Entropy at 298.15 K (vibrations below 60 cm^-1 counted as 60): 476.3 J/(mol K)
Rotational constants (GHz): 1.487, 0.647, 0.535

Cl/C=C/[C@H]1C[C@@H]1c1ccc(Cl)cc1, C11H10Cl2

23
Cl/C=C/[C@H]1C[C@@H]1c1ccc(Cl)cc1
C -0.3119 -3.4607 1.9844
H 1.3339 -1.1925 0.0375
C 0.9721 2.9386 -1.0878
C 1.1079 1.8084 -0.2919
H -1.1974 -0.1869 -1.7495
C 0.5189 -0.5414 0.3313
C -0.6710 -1.2513 0.9287
H 0.9316 -1.0163 2.4632
Cl -0.1366 4.3336 -3.1166
H 1.5711 3.8195 -0.9110
H 1.8234 1.8111 0.5198
C 0.3337 0.6697 -0.5165
C 0.2627 -0.4736 1.8130
C -0.7388 1.8100 -2.3683
C -0.5876 0.6869 -1.5622
C 0.0457 2.9277 -2.1221
H -1.6226 -0.7744 0.7268
H -0.1015 0.4634 2.2077
C -0.7110 -2.7306 0.9478
Cl -0.3388 -5.1870 1.9707
H 0.0533 -3.0420 2.9089
H -1.4541 1.8221 -3.1772
H -1.0829 -3.2343 0.0632

Harmonic vibrations (cm^-1): 8, 38, 56, 84, 144, 164, 207, 257, 295, 342, 365, 415, 418, 450, 524, 560, 641, 643, 729, 778, 798, 838, 841, 844, 865, 926, 944, 956, 967, 984, 1014, 1036, 1075, 1088, 1116, 1119, 1120, 1143, 1193, 1218, 1249, 1260, 1298, 1319, 1322, 1342, 1426, 1438, 1502, 1536, 1615, 1647, 1677, 3141, 3146, 3148, 3166, 3183, 3183, 3211, 3212, 3220, 3239
Zero-point energy: 4.816 eV
Entropy at 298.15 K (vibrations below 60 cm^-1 counted as 60): 467.8 J/(mol K)
Rotational constants (GHz): 2.859, 0.175, 0.168